Computed bond strengths of CC(=O)NCC(C)(C)C(C)(C)C (gas phase, 298.15 K, ±0.02 eV)

bond: radicals formed; bond dissociation enthalpy (eV)
N-H: CC(=O)[N]CC(C)(C)C(C)(C)C + hydrogen atom ([H]); 4.610
C-H: [CH2]C(C)(C)C(C)(C)CNC(C)=O + hydrogen atom ([H]); 4.410
C-H: [CH2]C(C)(CNC(C)=O)C(C)(C)C + hydrogen atom ([H]); 4.375
C-H: [CH2]C(=O)NCC(C)(C)C(C)(C)C + hydrogen atom ([H]); 4.268
C-N: acetyl radical (C[C]=O) + CC(C)(C)C(C)(C)C[NH]; 4.174
C-N: CC([NH])=O + [CH2]C(C)(C)C(C)(C)C; 4.137
C-H: CC(=O)N[CH]C(C)(C)C(C)(C)C + hydrogen atom ([H]); 4.018
C-C: methyl radical ([CH3]) + CC(C)(C)C(C)(C)CN[C]=O; 3.819
C-C: C[C](CNC(C)=O)C(C)(C)C + methyl radical ([CH3]); 3.680
C-C: C[C](C)C(C)(C)CNC(C)=O + methyl radical ([CH3]); 3.614
C-C: C[C](C)CNC(C)=O + tert-butyl radical (C[C](C)C); 3.423
C-C: [CH2]NC(C)=O + C[C](C)C(C)(C)C; 3.390